# Calculated effects of one substituent (gas phase, 298.15 K, machine-learned potential, ±2 kJ/mol)

## Bond dissociation enthalpy

{"substituent": "ethynyl", "molecule": "C#CC1=CC1CC(=O)O", "product": "C#CC1=[C]C1CC(=O)O + [H]", "bond_dissociation_enthalpy_kj_per_mol": 450}
{"substituent": "H", "molecule": "O=C(O)CC1C=C1", "product": "O=C(O)CC1[C]=C1 + [H]", "bond_dissociation_enthalpy_kj_per_mol": 453}
{"substituent": "vinyl", "molecule": "C=CC1=CC1CC(=O)O", "product": "C=CC1=[C]C1CC(=O)O + [H]", "bond_dissociation_enthalpy_kj_per_mol": 453}
{"substituent": "methoxymethyl", "molecule": "COCC1=CC1CC(=O)O", "product": "COCC1=[C]C1CC(=O)O + [H]", "bond_dissociation_enthalpy_kj_per_mol": 454}
{"substituent": "dimethylamino", "molecule": "CN(C)C1=CC1CC(=O)O", "product": "CN(C)C1=[C]C1CC(=O)O + [H]", "bond_dissociation_enthalpy_kj_per_mol": 464}
{"substituent": "acetamido", "molecule": "CC(=O)NC1=CC1CC(=O)O", "product": "CC(=O)NC1=[C]C1CC(=O)O + [H]", "bond_dissociation_enthalpy_kj_per_mol": 467}
{"substituent": "trifluoromethoxy", "molecule": "O=C(O)CC1C=C1OC(F)(F)F", "product": "O=C(O)CC1[C]=C1OC(F)(F)F + [H]", "bond_dissociation_enthalpy_kj_per_mol": 477}

## Proton affinity

{"substituent": "H", "molecule": "CC(C)C(C)C#N", "product": "CC(C)C(C)C#[NH+]", "proton_affinity_kj_per_mol": 811}
{"substituent": "phenoxy", "molecule": "CC(C)C(C#N)COc1ccccc1", "product": "CC(C)C(C#[NH+])COc1ccccc1", "proton_affinity_kj_per_mol": 817}
{"substituent": "propargyl", "molecule": "C#CCCC(C#N)C(C)C", "product": "C#CCCC(C#[NH+])C(C)C", "proton_affinity_kj_per_mol": 819}
{"substituent": "vinyl", "molecule": "C=CCC(C#N)C(C)C", "product": "C=CCC(C#[NH+])C(C)C", "proton_affinity_kj_per_mol": 819}
{"substituent": "formyl", "molecule": "CC(C)C(C#N)CC=O", "product": "CC(C)C(C#[NH+])CC=O", "proton_affinity_kj_per_mol": 820}
{"substituent": "phenyl", "molecule": "CC(C)C(C#N)Cc1ccccc1", "product": "CC(C)C(C#[NH+])Cc1ccccc1", "proton_affinity_kj_per_mol": 825}

{"substituent": "methylsulfonyl", "molecule": "C#CC(N)C(=O)OCS(C)(=O)=O", "product": "C#CC(N)C(=[OH+])OCS(C)(=O)=O", "proton_affinity_kj_per_mol": 844}
{"substituent": "hydroxy", "molecule": "C#CC(N)C(=O)OCO", "product": "C#CC(N)C(=[OH+])OCO", "proton_affinity_kj_per_mol": 858}
{"substituent": "mercapto", "molecule": "C#CC(N)C(=O)OCS", "product": "C#CC(N)C(=[OH+])OCS", "proton_affinity_kj_per_mol": 861}
{"substituent": "ethynyl", "molecule": "C#CCOC(=O)C(N)C#C", "product": "C#CCOC(=[OH+])C(N)C#C", "proton_affinity_kj_per_mol": 864}
{"substituent": "H", "molecule": "C#CC(N)C(=O)OC", "product": "C#CC(N)C(=[OH+])OC", "proton_affinity_kj_per_mol": 865}
{"substituent": "carboxy", "molecule": "C#CC(N)C(=O)OCC(=O)O", "product": "C#CC(N)C(=[OH+])OCC(=O)O", "proton_affinity_kj_per_mol": 865}
{"substituent": "formyl", "molecule": "C#CC(N)C(=O)OCC=O", "product": "C#CC(N)C(=[OH+])OCC=O", "proton_affinity_kj_per_mol": 866}
{"substituent": "acetoxy", "molecule": "C#CC(N)C(=O)OCOC(C)=O", "product": "C#CC(N)C(=[OH+])OCOC(C)=O", "proton_affinity_kj_per_mol": 871}
{"substituent": "methylthio", "molecule": "C#CC(N)C(=O)OCSC", "product": "C#CC(N)C(=[OH+])OCSC", "proton_affinity_kj_per_mol": 875}
{"substituent": "carbamoyl", "molecule": "C#CC(N)C(=O)OCC(N)=O", "product": "C#CC(N)C(=[OH+])OCC(N)=O", "proton_affinity_kj_per_mol": 875}
{"substituent": "methyl", "molecule": "C#CC(N)C(=O)OCC", "product": "C#CC(N)C(=[OH+])OCC", "proton_affinity_kj_per_mol": 876}
{"substituent": "methoxy", "molecule": "C#CC(N)C(=O)OCOC", "product": "C#CC(N)C(=[OH+])OCOC", "proton_affinity_kj_per_mol": 876}
{"substituent": "vinyl", "molecule": "C#CC(N)C(=O)OCC=C", "product": "C#CC(N)C(=[OH+])OCC=C", "proton_affinity_kj_per_mol": 877}
{"substituent": "ethyl", "molecule": "C#CC(N)C(=O)OCCC", "product": "C#CC(N)C(=[OH+])OCCC", "proton_affinity_kj_per_mol": 877}
{"substituent": "methoxycarbonyl", "molecule": "C#CC(N)C(=O)OCC(=O)OC", "product": "C#CC(N)C(=[OH+])OCC(=O)OC", "proton_affinity_kj_per_mol": 878}
{"substituent": "acetyl", "molecule": "C#CC(N)C(=O)OCC(C)=O", "product": "C#CC(N)C(=[OH+])OCC(C)=O", "proton_affinity_kj_per_mol": 878}
{"substituent": "isopropyl", "molecule": "C#CC(N)C(=O)OCC(C)C", "product": "C#CC(N)C(=[OH+])OCC(C)C", "proton_affinity_kj_per_mol": 879}
{"substituent": "hydroxymethyl", "molecule": "C#CC(N)C(=O)OCCO", "product": "C#CC(N)C(=[OH+])OCCO", "proton_affinity_kj_per_mol": 881}
{"substituent": "cyclopropyl", "molecule": "C#CC(N)C(=O)OCC1CC1", "product": "C#CC(N)C(=[OH+])OCC1CC1", "proton_affinity_kj_per_mol": 882}
{"substituent": "tert-butyl", "molecule": "C#CC(N)C(=O)OCC(C)(C)C", "product": "C#CC(N)C(=[OH+])OCC(C)(C)C", "proton_affinity_kj_per_mol": 882}
{"substituent": "acetamido", "molecule": "C#CC(N)C(=O)OCNC(C)=O", "product": "C#CC(N)C(=[OH+])OCNC(C)=O", "proton_affinity_kj_per_mol": 885}
{"substituent": "phenyl", "molecule": "C#CC(N)C(=O)OCc1ccccc1", "product": "C#CC(N)C(=[OH+])OCc1ccccc1", "proton_affinity_kj_per_mol": 885}
{"substituent": "benzyl", "molecule": "C#CC(N)C(=O)OCCc1ccccc1", "product": "C#CC(N)C(=[OH+])OCCc1ccccc1", "proton_affinity_kj_per_mol": 894}